**Bond lengths and angles of C#Cc1cccc2cc(N(C)C)[nH]c12, computed (gas phase, atoms numbered as in the SMILES, hydrogens last)**

bond: length (Å)
C1#C2: 1.209
C2-C3: 1.427
C3:C4: 1.396
C4:C5: 1.398
C5:C6: 1.389
C6:C7: 1.397
C7:C8: 1.436
C8:C9: 1.372
C9-N10: 1.389
N10-C11: 1.458
N10-C12: 1.450
C9:N13: 1.381
N13:C14: 1.373
C14:C3: 1.396
C14:C7: 1.409

angle: value (degrees)
C1-C2-C3: 177.3
C2-C3-C4: 123.0
C2-C3-C14: 120.0
C4-C3-C14: 117.0
C3-C4-C5: 120.9
C4-C5-C6: 121.5
C5-C6-C7: 119.0
C6-C7-C8: 134.5
C6-C7-C14: 118.7
C8-C7-C14: 106.8
C7-C8-C9: 106.8
C8-C9-N10: 130.9
C8-C9-N13: 109.5
N10-C9-N13: 119.6